Enthalpies of homolysis, calculated (gas phase, 298.15 K, machine-learned potential, ±2 kJ/mol)

**Brc1cc(Oc2ccccc2)n[nH]1**

{"bond": "C-H", "radicals_formed": "Brc1[c]c(Oc2ccccc2)n[nH]1 + hydrogen atom ([H])", "enthalpy_of_homolysis_kj_per_mol": 514}
{"bond": "C-H", "radicals_formed": "Brc1cc(Oc2cc[c]cc2)n[nH]1 + hydrogen atom ([H])", "enthalpy_of_homolysis_kj_per_mol": 474}
{"bond": "C-H", "radicals_formed": "Brc1cc(Oc2[c]cccc2)n[nH]1 + hydrogen atom ([H])", "enthalpy_of_homolysis_kj_per_mol": 474}
{"bond": "C-H", "radicals_formed": "Brc1cc(Oc2c[c]ccc2)n[nH]1 + hydrogen atom ([H])", "enthalpy_of_homolysis_kj_per_mol": 471}
{"bond": "N-H", "radicals_formed": "BrC1=CC(Oc2ccccc2)=N[N]1 + hydrogen atom ([H])", "enthalpy_of_homolysis_kj_per_mol": 405}
{"bond": "C-Br", "radicals_formed": "bromine atom ([Br]) + [c]1cc(Oc2ccccc2)n[nH]1", "enthalpy_of_homolysis_kj_per_mol": 358}
{"bond": "C-O", "radicals_formed": "Brc1c[c]n[nH]1 + phenoxy radical ([O]c1ccccc1)", "enthalpy_of_homolysis_kj_per_mol": 353}
{"bond": "C-O", "radicals_formed": "[O]c1cc(Br)[nH]n1 + phenyl radical ([c]1ccccc1)", "enthalpy_of_homolysis_kj_per_mol": 331}

**Cc1ccc(C(=O)CCC(=O)CF)cc1**

{"bond": "C-H", "radicals_formed": "Cc1[c]cc(C(=O)CCC(=O)CF)cc1 + hydrogen atom ([H])", "enthalpy_of_homolysis_kj_per_mol": 471}
{"bond": "C-H", "radicals_formed": "Cc1c[c]c(C(=O)CCC(=O)CF)cc1 + hydrogen atom ([H])", "enthalpy_of_homolysis_kj_per_mol": 467}
{"bond": "C-F", "radicals_formed": "[CH2]C(=O)CCC(=O)c1ccc(C)cc1 + fluorine atom ([F])", "enthalpy_of_homolysis_kj_per_mol": 438}
{"bond": "C-C", "radicals_formed": "methyl radical ([CH3]) + O=C(CF)CCC(=O)c1cc[c]cc1", "enthalpy_of_homolysis_kj_per_mol": 434}
{"bond": "C-C", "radicals_formed": "Cc1cc[c]cc1 + O=[C]CCC(=O)CF", "enthalpy_of_homolysis_kj_per_mol": 419}
{"bond": "C-H", "radicals_formed": "Cc1ccc(C(=O)[CH]CC(=O)CF)cc1 + hydrogen atom ([H])", "enthalpy_of_homolysis_kj_per_mol": 393}
{"bond": "C-H", "radicals_formed": "Cc1ccc(C(=O)C[CH]C(=O)CF)cc1 + hydrogen atom ([H])", "enthalpy_of_homolysis_kj_per_mol": 389}
{"bond": "C-H", "radicals_formed": "Cc1ccc(C(=O)CCC(=O)[CH]F)cc1 + hydrogen atom ([H])", "enthalpy_of_homolysis_kj_per_mol": 382}
{"bond": "C-H", "radicals_formed": "[CH2]c1ccc(C(=O)CCC(=O)CF)cc1 + hydrogen atom ([H])", "enthalpy_of_homolysis_kj_per_mol": 372}
{"bond": "C-C", "radicals_formed": "[CH2]CC(=O)c1ccc(C)cc1 + O=[C]CF", "enthalpy_of_homolysis_kj_per_mol": 365}
{"bond": "C-C", "radicals_formed": "Cc1ccc([C]=O)cc1 + [CH2]CC(=O)CF", "enthalpy_of_homolysis_kj_per_mol": 358}
{"bond": "C-C", "radicals_formed": "Cc1ccc(C(=O)CC[C]=O)cc1 + [CH2]F", "enthalpy_of_homolysis_kj_per_mol": 354}
{"bond": "C-C", "radicals_formed": "[CH2]C(=O)c1ccc(C)cc1 + [CH2]C(=O)CF", "enthalpy_of_homolysis_kj_per_mol": 334}

**OCc1cnc(F)nc1**

{"bond": "C-F", "radicals_formed": "OCc1cn[c]nc1 + fluorine atom ([F])", "enthalpy_of_homolysis_kj_per_mol": 542}
{"bond": "C-H", "radicals_formed": "OCc1[c]nc(F)nc1 + hydrogen atom ([H])", "enthalpy_of_homolysis_kj_per_mol": 450}
{"bond": "O-H", "radicals_formed": "[O]Cc1cnc(F)nc1 + hydrogen atom ([H])", "enthalpy_of_homolysis_kj_per_mol": 443}
{"bond": "C-C", "radicals_formed": "[CH2]O + Fc1nc[c]cn1", "enthalpy_of_homolysis_kj_per_mol": 426}
{"bond": "C-H", "radicals_formed": "O[CH]c1cnc(F)nc1 + hydrogen atom ([H])", "enthalpy_of_homolysis_kj_per_mol": 351}
{"bond": "C-O", "radicals_formed": "hydroxyl radical ([OH]) + [CH2]c1cnc(F)nc1", "enthalpy_of_homolysis_kj_per_mol": 342}